# Conformers of CO[C@](C)(C[N+](=O)[O-])O[C@]1(S/C=C/[C@@H]2CCCN2)CCOCNC1, calculated (gas phase, atoms numbered as in the SMILES, hydrogens last, ±0.4 kJ/mol)

conformer: shape, energy above the lowest (kJ/mol)
1: C1-O2-C3-C4 53°; O2-C3-C5-N6 -57°; C3-C5-N6-O7 -99°; O2-C3-O9-C10 -68°; C3-O9-C10-S11 -71°; hydrogen bond N23-H···O2 2.09 Å, 0.00
2: C1-O2-C3-C4 71°; O2-C3-C5-N6 103°; C3-C5-N6-O7 94°; O2-C3-O9-C10 43°; C3-O9-C10-S11 48°, 4.94
3: C1-O2-C3-C4 -24°; O2-C3-C5-N6 -180°; C3-C5-N6-O7 90°; O2-C3-O9-C10 20°; C3-O9-C10-S11 -66°; hydrogen bond N23-H···O7 2.02 Å, 7.79
4: C1-O2-C3-C4 54°; O2-C3-C5-N6 -51°; C3-C5-N6-O7 83°; O2-C3-O9-C10 -29°; C3-O9-C10-S11 -170°, 14.65
5: C1-O2-C3-C4 -178°; O2-C3-C5-N6 55°; C3-C5-N6-O7 -95°; O2-C3-O9-C10 -148°; C3-O9-C10-S11 69°, 20.83